**Heats of reaction, computed (isolated molecules, 298.15 K, from a machine-learned potential, ±3 kJ/mol)**

reaction,type,reaction enthalpy (kJ/mol)
O=C(NCS)OCCc1ccccc1 + chlorine (ClCl) ⇌ O=C(NCS)OCC(Cl)c1ccccc1 + hydrogen chloride (Cl),chlorination of a saturated carbon,-121
O=C(NCS)OCCc1ccccc1 + nitric acid (O[N+](=O)[O-]) ⇌ O=C(NCS)OCCc1ccc([N+](=O)[O-])cc1 + water (O),nitration of the aromatic ring with nitric acid,-126
O=C(NCS)OCCc1ccccc1 + chlorine (ClCl) ⇌ O=C(NCS)OCCc1ccc(Cl)cc1 + hydrogen chloride (Cl),chlorination of the aromatic ring,-121
O=C(NCS)OCCc1ccccc1 + chlorine (ClCl) ⇌ O=C(NC(S)Cl)OCCc1ccccc1 + hydrogen chloride (Cl),chlorination of a saturated carbon,-109
O=C(NCS)OCCl + chlorine (ClCl) ⇌ O=C(NCS)OC(Cl)Cl + hydrogen chloride (Cl),chlorination of a saturated carbon,-105
O=C(NCS)OCCl + water (O) ⇌ O=C(NCS)OCO + hydrogen chloride (Cl),exchange of chlorine for hydroxyl,-12
O=C(NCS)OCCl + chlorine (ClCl) ⇌ O=C(NC(S)Cl)OCCl + hydrogen chloride (Cl),chlorination of a saturated carbon,-106
O=C(NCS)OCCl + water (O) ⇌ NCS + O=C(O)OCCl,hydrolysis of the C(=O)-N bond,36
O=C(NCS)OCO + chlorine (ClCl) ⇌ O=C(NCS)OC(O)Cl + hydrogen chloride (Cl),chlorination of a saturated carbon,-126
O=C(NCS)OCO + water (O) ⇌ O=C(O)NCS + OCO,hydrolysis of the C(=O)-O bond,15
O=C(NCS)OCO + water (O) ⇌ NCS + O=C(O)OCO,hydrolysis of the C(=O)-N bond,35
O=C(NCS)OCO + chlorine (ClCl) ⇌ O=C(NC(S)Cl)OCO + hydrogen chloride (Cl),chlorination of a saturated carbon,-111
O=C(NCS)OCS + chlorine (ClCl) ⇌ O=C(NC(S)Cl)OCS + hydrogen chloride (Cl),chlorination of a saturated carbon,-110
O=C(NCS)OCS + water (O) ⇌ O=C(O)NCS + OCS,hydrolysis of the C(=O)-O bond,13
O=C(NCS)OCS + water (O) ⇌ NCS + O=C(O)OCS,hydrolysis of the C(=O)-N bond,35
O=C(NCS)OCS + chlorine (ClCl) ⇌ O=C(NCS)OC(S)Cl + hydrogen chloride (Cl),chlorination of a saturated carbon,-106
O=C(NCS)OC[N+](=O)[O-] + water (O) ⇌ NCS + O=C(O)OC[N+](=O)[O-],hydrolysis of the C(=O)-N bond,39
O=C(NCS)OC[N+](=O)[O-] + 3 hydrogen ([H][H]) ⇌ NCOC(=O)NCS + 2 water (O),reduction of the nitro group with hydrogen,-461
O=C(NCS)OC[N+](=O)[O-] + water (O) ⇌ O=C(O)NCS + O=[N+]([O-])CO,hydrolysis of the C(=O)-O bond,0
O=C(NCS)OC[N+](=O)[O-] + chlorine (ClCl) ⇌ O=C(NC(S)Cl)OC[N+](=O)[O-] + hydrogen chloride (Cl),chlorination of a saturated carbon,-110
O=C(NC[N+](=O)[O-])OCC(F)(F)F + methane (C) ⇌ CC(F)(F)F + COC(=O)NC[N+](=O)[O-],exchange of groups with methane,-8
O=C(NC[N+](=O)[O-])OCC(F)(F)F + chlorine (ClCl) ⇌ O=C(NC[N+](=O)[O-])OC(Cl)C(F)(F)F + hydrogen chloride (Cl),chlorination of a saturated carbon,-106
O=C(NC[N+](=O)[O-])OCC(F)(F)F + water (O) ⇌ NC[N+](=O)[O-] + O=C(O)OCC(F)(F)F,hydrolysis of the C(=O)-N bond,30
O=C(NC[N+](=O)[O-])OCC(F)(F)F + water (O) ⇌ O=C(O)NC[N+](=O)[O-] + OCC(F)(F)F,hydrolysis of the C(=O)-O bond,5
O=C(NC[N+](=O)[O-])OCC1CC1 + water (O) ⇌ NC[N+](=O)[O-] + O=C(O)OCC1CC1,hydrolysis of the C(=O)-N bond,29
O=C(NC[N+](=O)[O-])OCC1CC1 + methane (C) ⇌ methylcyclopropane (CC1CC1) + COC(=O)NC[N+](=O)[O-],exchange of groups with methane,25
O=C(NC[N+](=O)[O-])OCC1CC1 + 3 hydrogen ([H][H]) ⇌ NCNC(=O)OCC1CC1 + 2 water (O),reduction of the nitro group with hydrogen,-444
O=C(NC[N+](=O)[O-])OCC1CC1 + chlorine (ClCl) ⇌ O=C(NC[N+](=O)[O-])OC(Cl)C1CC1 + hydrogen chloride (Cl),chlorination of a saturated carbon,-126
O=C(NC[N+](=O)[O-])OCCc1ccccc1 + water (O) ⇌ NC[N+](=O)[O-] + O=C(O)OCCc1ccccc1,hydrolysis of the C(=O)-N bond,29
O=C(NC[N+](=O)[O-])OCCc1ccccc1 + chlorine (ClCl) ⇌ O=C(NC(Cl)[N+](=O)[O-])OCCc1ccccc1 + hydrogen chloride (Cl),chlorination of a saturated carbon,-104
O=C(NC[N+](=O)[O-])OCCc1ccccc1 + chlorine (ClCl) ⇌ O=C(NC[N+](=O)[O-])OCCc1cccc(Cl)c1 + hydrogen chloride (Cl),chlorination of the aromatic ring,-127
O=C(NC[N+](=O)[O-])OCCc1ccccc1 + water (O) ⇌ O=C(O)NC[N+](=O)[O-] + (2-hydroxyethyl)benzene (OCCc1ccccc1),hydrolysis of the C(=O)-O bond,18
O=C(NC[N+](=O)[O-])OCCl + water (O) ⇌ O=C(NC[N+](=O)[O-])OCO + hydrogen chloride (Cl),exchange of chlorine for hydroxyl,-19
O=C(NC[N+](=O)[O-])OCCl + chlorine (ClCl) ⇌ O=C(NC(Cl)[N+](=O)[O-])OCCl + hydrogen chloride (Cl),chlorination of a saturated carbon,-102
O=C(NC[N+](=O)[O-])OCCl + water (O) ⇌ O=C(O)NC[N+](=O)[O-] + OCCl,hydrolysis of the C(=O)-O bond,-4
O=C(NC[N+](=O)[O-])OCCl + 3 hydrogen ([H][H]) ⇌ NCNC(=O)OCCl + 2 water (O),reduction of the nitro group with hydrogen,-456
O=C(NC[N+](=O)[O-])OCO ⇌ O=COC(=O)NC[N+](=O)[O-] + hydrogen ([H][H]),loss of hydrogen from the alcohol,63
O=C(NC[N+](=O)[O-])OCO + chlorine (ClCl) ⇌ O=C(NC[N+](=O)[O-])OC(O)Cl + hydrogen chloride (Cl),chlorination of a saturated carbon,-117
O=C(NC[N+](=O)[O-])OCO + water (O) ⇌ O=C(O)NC[N+](=O)[O-] + OCO,hydrolysis of the C(=O)-O bond,16
O=C(NC[N+](=O)[O-])OCO + chlorine (ClCl) ⇌ O=C(NC(Cl)[N+](=O)[O-])OCO + hydrogen chloride (Cl),chlorination of a saturated carbon,-96
O=C(NCc1ccccc1)OCC(F)(F)F + chlorine (ClCl) ⇌ O=C(NCc1ccc(Cl)cc1)OCC(F)(F)F + hydrogen chloride (Cl),chlorination of the aromatic ring,-122
O=C(NCc1ccccc1)OCC(F)(F)F + methane (C) ⇌ CCOC(=O)NCc1ccccc1 + fluoroform (FC(F)F),exchange of groups with methane,20
O=C(NCc1ccccc1)OCC(F)(F)F + nitric acid (O[N+](=O)[O-]) ⇌ O=C(NCc1cccc([N+](=O)[O-])c1)OCC(F)(F)F + water (O),nitration of the aromatic ring with nitric acid,-127
O=C(NCc1ccccc1)OCC(F)(F)F + water (O) ⇌ aminomethylbenzene (NCc1ccccc1) + O=C(O)OCC(F)(F)F,hydrolysis of the C(=O)-N bond,44
O=C(NCc1ccccc1)OCC1CC1 + water (O) ⇌ O=C(O)NCc1ccccc1 + hydroxymethylcyclopropane (OCC1CC1),hydrolysis of the C(=O)-O bond,16
O=C(NCc1ccccc1)OCC1CC1 + methane (C) ⇌ CNC(=O)OCC1CC1 + toluene (Cc1ccccc1),exchange of groups with methane,18
O=C(NCc1ccccc1)OCC1CC1 + chlorine (ClCl) ⇌ O=C(NCc1ccccc1)OCC1CC1Cl + hydrogen chloride (Cl),chlorination of a saturated carbon,-116
O=C(NCc1ccccc1)OCC1CC1 + chlorine (ClCl) ⇌ O=C(NCc1ccccc1Cl)OCC1CC1 + hydrogen chloride (Cl),chlorination of the aromatic ring,-128